**Proton affinities of NC(CO)CC=O, computed (isolated molecules, 298.15 K, from a machine-learned potential, ±0.019 eV)**

ion formed	atom	proton affinity (eV)
[NH3+]C(CO)CC=O	N	9.784
NC(C[OH2+])CC=O	O	9.087